**Bonds broken and formed (calculated, isolated molecules, 298.15 K, bond dissociation enthalpies in kJ/mol, ±2 kJ/mol)**

CC(=O)CC(C)CC(F)(F)F + O (water) -> CO (methanol) + CC(CC=O)CC(F)(F)F
Broken: C-C in CC(=O)CC(C)CC(F)(F)F 355.7, O-H in O (water) 496.4
Formed: C-O in CO (methanol) 384.1, C-H in CC(CC=O)CC(F)(F)F 373.1
ΔH = 852.1 - 757.2 = 94.9 kJ/mol